Relaxed molecules, computed positions (Å). Atoms in the order of the SMILES, hydrogens last

**O=S(=O)(O)CCc1ccccc1**

Bonds of each atom but hydrogen, with their lengths:
O1: S2 1.418
S2: O1 1.418, O3 1.427, O4 1.581, C5 1.775
O3: S2 1.427
O4: S2 1.581, H13 0.970
C5: S2 1.775, C6 1.529, H14 1.089, H15 1.090
C6: C5 1.529, C7 1.507, H16 1.092, H17 1.088
C7: C6 1.507, C8 1.395, C12 1.396
C8: C7 1.395, C9 1.393, H18 1.082
C9: C8 1.393, C10 1.390, H19 1.081
C10: C9 1.390, C11 1.392, H20 1.081
C11: C10 1.392, C12 1.389, H21 1.080
C12: C7 1.396, C11 1.389, H22 1.084

Double bonds: O1=S2, S2=O3
Aromatic bonds: C7:C8, C7:C12, C8:C9, C9:C10, C10:C11, C11:C12

Angles: O1–S2–O3 122°, O1–S2–O4 105°, O1–S2–C5 108°, O3–S2–O4 109°, O3–S2–C5 108°, O4–S2–C5 103°, S2–C5–C6 114°, C5–C6–C7 113°, C6–C7–C8 121°, C6–C7–C12 120°, C8–C7–C12 119°, C7–C8–C9 121°, C8–C9–C10 120°, C9–C10–C11 120°, C10–C11–C12 120°, C7–C12–C11 121°

{"atoms": ["O", "S", "O", "O", "C", "C", "C", "C", "C", "C", "C", "C", "H", "H", "H", "H", "H", "H", "H", "H", "H", "H"],
 "positions": [[-2.122, 1.448, -2.896], [-1.696, 1.125, -1.583], [-2.4, 1.594, -0.434], [-0.197, 1.62, -1.497], [-1.548, -0.64, -1.46], [-1.281, -1.137, -0.039], [0.021, -0.641, 0.534], [0.042, 0.393, 1.47], [1.252, 0.9, 1.939], [2.454, 0.374, 1.479], [2.442, -0.668, 0.556], [1.234, -1.17, 0.089], [0.093, 1.584, -0.572], [-0.765, -0.928, -2.16], [-2.502, -1.014, -1.832], [-1.273, -2.228, -0.075], [-2.109, -0.834, 0.599], [-0.893, 0.81, 1.82], [1.254, 1.703, 2.662], [3.394, 0.77, 1.838], [3.372, -1.085, 0.198], [1.231, -1.978, -0.633]]}

**COc1ccc(C(O)(O)CF)cc1**

Bonds of each atom but hydrogen, with their lengths:
C1: O2 1.415, H14 1.085, H15 1.090, H16 1.091
O2: C1 1.415, C3 1.357
C3: O2 1.357, C4 1.395, C13 1.392
C4: C3 1.395, C5 1.384, H17 1.080
C5: C4 1.384, C6 1.398, H18 1.080
C6: C5 1.398, C7 1.511, C12 1.388
C7: C6 1.511, O8 1.407, O9 1.402, C10 1.520
O8: C7 1.407, H19 0.962
O9: C7 1.402, H20 0.964
C10: C7 1.520, F11 1.388, H21 1.088, H22 1.087
F11: C10 1.388
C12: C6 1.388, C13 1.393, H23 1.080
C13: C3 1.392, C12 1.393, H24 1.078

Aromatic bonds: C3:C4, C3:C13, C4:C5, C5:C6, C6:C12, C12:C13

Angles: C1–O2–C3 117°, O2–C3–C4 116°, O2–C3–C13 124°, C4–C3–C13 120°, C3–C4–C5 120°, C4–C5–C6 121°, C5–C6–C7 120°, C5–C6–C12 119°, C7–C6–C12 121°, C6–C7–O8 112°, C6–C7–O9 108°, C6–C7–C10 110°, O8–C7–O9 111°, O8–C7–C10 106°, O9–C7–C10 110°, C7–C10–F11 109°, C6–C12–C13 121°, C3–C13–C12 120°

{"atoms": ["C", "O", "C", "C", "C", "C", "C", "O", "O", "C", "F", "C", "C", "H", "H", "H", "H", "H", "H", "H", "H", "H", "H", "H"],
 "positions": [[4.05, -1.014, 0.049], [2.907, -1.51, 0.72], [1.734, -0.866, 0.495], [0.621, -1.382, 1.16], [-0.62, -0.793, 0.994], [-0.776, 0.32, 0.163], [-2.151, 0.909, -0.052], [-2.951, 0.824, 1.102], [-2.001, 2.242, -0.459], [-2.885, 0.119, -1.123], [-4.046, 0.795, -1.471], [0.336, 0.824, -0.498], [1.592, 0.243, -0.335], [4.871, -1.661, 0.34], [3.92, -1.053, -1.033], [4.27, 0.011, 0.352], [0.753, -2.24, 1.803], [-1.478, -1.19, 1.517], [-2.524, 1.36, 1.777], [-2.874, 2.536, -0.743], [-2.262, 0.042, -2.012], [-3.157, -0.866, -0.752], [0.226, 1.687, -1.138], [2.438, 0.663, -0.855]]}